Tautomeric equilibria, calculated (gas phase, 298.15 K, ±1.7 to 4 kJ/mol)

| tautomer A | tautomer B | ΔH (A to B) (kJ/mol) | ΔG (A to B) (kJ/mol) | B at equilibrium (%) |
| --- | --- | --- | --- | --- |
| CCc1[nH]nc2c1C(CCCC1NCCS1)CO2 | CCc1n[nH]c2c1C(CCCC1NCCS1)CO2 | 12.7 | 11.7 | <1 |
| CCc1[nH]ncc1C=O | CCc1n[nH]cc1C=O | 2.5 | 2.7 | 25 |
| CCC1=NN=CC1C=O | CCc1n[nH]cc1C=O | -112.8 | -108.6 | >99 |
| CCC1=NN=CC1=CO | CCc1n[nH]cc1C=O | -105.9 | -105.8 | >99 |
| C=CC1=NNC(C=O)N1 | CCc1nc(C=O)n[nH]1 | -148.0 | -149.0 | >99 |
| CC=c1nnc(=CO)[nH]1 | CCc1nc(C=O)n[nH]1 | -149.9 | -145.8 | >99 |
| C=CC1=NC(=CO)NN1 | CCc1nc(C=O)n[nH]1 | -169.9 | -172.3 | >99 |
| CC=C1NN=C(C=O)N1 | CCc1nc(C=O)n[nH]1 | -102.2 | -99.1 | >99 |
| CC=C1N=C(F)NN1C | CCc1nc(F)nn1C | -140.1 | -140.9 | >99 |
| CC=C1NC(F)=NN1C | CCc1nc(F)nn1C | -129.6 | -128.6 | >99 |
| CC=c1[nH]c(NCS(N)(=O)=O)cc(=C(C)O)c1=N[Si](C)(C)C | CCc1nc(NCS(N)(=O)=O)cc(C(C)=O)c1N[Si](C)(C)C | -122.1 | -120.6 | >99 |
| C=CC1=C(N[Si](C)(C)C)C(=C(C)O)C=C(NCS(N)(=O)=O)N1 | CCc1nc(NCS(N)(=O)=O)cc(C(C)=O)c1N[Si](C)(C)C | -156.2 | -156.1 | >99 |
| C=C(O)C1C=C(NCS(N)(=O)=O)NC(=CC)C1=N[Si](C)(C)C | CCc1nc(NCS(N)(=O)=O)cc(C(C)=O)c1N[Si](C)(C)C | -200.7 | -199.4 | >99 |
| CC=C1N=C(OC2c3nn[nH]c3C2C=NO)NS1 | CCc1nc(OC2c3n[nH]nc3C2C=NO)ns1 | -100.2 | -96.6 | >99 |
| CCc1nc(OC2c3nn[nH]c3C2CN=O)ns1 | CCc1nc(OC2c3n[nH]nc3C2C=NO)ns1 | -72.3 | -70.3 | >99 |
| CCc1nc(OC2c3[nH]nnc3C2C=NO)ns1 | CCc1nc(OC2c3n[nH]nc3C2C=NO)ns1 | -9.6 | -8.8 | 97 |
| CC=C1N=C(OC2c3n[nH]nc3C2CN=O)NS1 | CCc1nc(OC2c3n[nH]nc3C2C=NO)ns1 | -158.1 | -153.3 | >99 |